Bond dissociation enthalpies (calculated, gas phase, 298.15 K, some bonds left out, ±0.5 kcal/mol)

**CC(C)(CCN)[N+](=O)[O-]**

| bond | radicals formed | bond dissociation enthalpy (kcal/mol) |
| --- | --- | --- |
| C-C | [CH3] (methyl radical) + C[C](CCN)[N+](=O)[O-] | 83.8 |
| C-C | C[C](C)[N+](=O)[O-] + [CH2]CN | 84.1 |
| C-C | [CH2]C(C)(C)[N+](=O)[O-] + [CH2]N | 83.7 |
| C-N | [CH2]CC(C)(C)[N+](=O)[O-] + [NH2] (amino radical) | 85.9 |
| C-H | [CH2]C(C)(CCN)[N+](=O)[O-] + [H] (hydrogen atom) | 103.2 |
| C-H | CC(C)([CH]CN)[N+](=O)[O-] + [H] (hydrogen atom) | 99.4 |
| C-H | CC(C)(C[CH]N)[N+](=O)[O-] + [H] (hydrogen atom) | 90.7 |
| N-H | CC(C)(CC[NH])[N+](=O)[O-] + [H] (hydrogen atom) | 100.7 |
| C-N | C[C](C)CCN + O=[N+][O-] | 62.8 |

**C=CCNC=CCC**

| bond | radicals formed | bond dissociation enthalpy (kcal/mol) |
| --- | --- | --- |
| C-C | [CH]=C (vinyl radical) + [CH2]NC=CCC | 91.6 |
| C-N | [CH2]C=C (allyl radical) + CCC=C[NH] | 54.6 |
| C-N | C=CC[NH] + [CH]=CCC | 99.5 |
| C-C | [CH]=CNCC=C + [CH2]C (ethyl radical) | 100.4 |
| C-C | [CH2]C=CNCC=C + [CH3] (methyl radical) | 71.6 |
| C-H | [CH]=CCNC=CCC + [H] (hydrogen atom) | 111.8 |
| C-H | C=[C]CNC=CCC + [H] (hydrogen atom) | 108.3 |
| C-H | C=C[CH]NC=CCC + [H] (hydrogen atom) | 77.0 |
| N-H | C=CC[N]C=CCC + [H] (hydrogen atom) | 83.8 |
| C-H | C=CCN[C]=CCC + [H] (hydrogen atom) | 107.3 |
| C-H | C=CCNC=[C]CC + [H] (hydrogen atom) | 109.6 |
| C-H | C=CCNC=C[CH]C + [H] (hydrogen atom) | 82.1 |
| C-H | [CH2]CC=CNCC=C + [H] (hydrogen atom) | 101.4 |

**CC(C)O[N+](=O)[O-]**

| bond | radicals formed | bond dissociation enthalpy (kcal/mol) |
| --- | --- | --- |
| C-O | C[CH]C (isopropyl radical) + [O][N+](=O)[O-] | 84.5 |
| C-H | [CH2]C(C)O[N+](=O)[O-] + [H] (hydrogen atom) | 102.8 |
| N-O | CC(C)[O] + O=[N+][O-] | 42.9 |

**CC(C)c1nnsn1**

| bond | radicals formed | bond dissociation enthalpy (kcal/mol) |
| --- | --- | --- |
| C-C | [CH3] (methyl radical) + C[CH]c1nnsn1 | 78.2 |
| C-C | C[CH]C (isopropyl radical) + [c]1nnsn1 | 108.7 |
| C-H | [CH2]C(C)c1nnsn1 + [H] (hydrogen atom) | 102.5 |
| C-H | C[C](C)c1nnsn1 + [H] (hydrogen atom) | 86.0 |

**O=Cc1cnc(F)nn1**

| bond | radicals formed | bond dissociation enthalpy (kcal/mol) |
| --- | --- | --- |
| C-C | [CH]=O (formyl radical) + Fc1nc[c]nn1 | 95.3 |
| C-F | O=Cc1cn[c]nn1 + [F] (fluorine atom) | 128.9 |
| C-H | O=[C]c1cnc(F)nn1 + [H] (hydrogen atom) | 94.0 |
| C-H | O=Cc1[c]nc(F)nn1 + [H] (hydrogen atom) | 108.8 |

**C=CCC#CCBr**

| bond | radicals formed | bond dissociation enthalpy (kcal/mol) |
| --- | --- | --- |
| C-C | [CH]=C (vinyl radical) + [CH2]C#CCBr | 88.9 |
| C-C | [CH2]C=C (allyl radical) + [C]#CCBr | 111.3 |
| C-C | [C]#CCC=C + [CH2]Br | 122.2 |
| C-Br | [CH2]C#CCC=C + [Br] (bromine atom) | 57.3 |
| C-H | [CH]=CCC#CCBr + [H] (hydrogen atom) | 112.0 |
| C-H | C=[C]CC#CCBr + [H] (hydrogen atom) | 109.2 |
| C-H | C=C[CH]C#CCBr + [H] (hydrogen atom) | 78.9 |
| C-H | C=CCC#C[CH]Br + [H] (hydrogen atom) | 88.2 |

**O=C(O)CN=C=S**

| bond | radicals formed | bond dissociation enthalpy (kcal/mol) |
| --- | --- | --- |
| C-O | O=[C]CN=C=S + [OH] (hydroxyl radical) | 108.2 |
| C-C | O=[C]O + [CH2]N=C=S | 80.1 |
| C-N | [CH2]C(=O)O + [N]=C=S | 66.6 |
| O-H | [O]C(=O)CN=C=S + [H] (hydrogen atom) | 111.5 |
| C-H | O=C(O)[CH]N=C=S + [H] (hydrogen atom) | 83.7 |